Bond strengths of NCCC(N)Oc1ccccc1 (calculated, gas phase, 298.15 K, from a machine-learned potential, ±2 kJ/mol)

{"bond": "C-O", "radicals_formed": "N[CH]CCN + [O]c1ccccc1", "bond_dissociation_enthalpy_kj_per_mol": 280.6}
{"bond": "C-C", "radicals_formed": "[CH2]N + [CH2]C(N)Oc1ccccc1", "bond_dissociation_enthalpy_kj_per_mol": 351.5}
{"bond": "C-N", "radicals_formed": "[NH2] + [CH2]CC(N)Oc1ccccc1", "bond_dissociation_enthalpy_kj_per_mol": 358.4}
{"bond": "C-C", "radicals_formed": "[CH2]CN + N[CH]Oc1ccccc1", "bond_dissociation_enthalpy_kj_per_mol": 370.8}
{"bond": "C-N", "radicals_formed": "NCC[CH]Oc1ccccc1 + [NH2]", "bond_dissociation_enthalpy_kj_per_mol": 373.0}
{"bond": "C-H", "radicals_formed": "N[CH]CC(N)Oc1ccccc1 + [H]", "bond_dissociation_enthalpy_kj_per_mol": 389.0}
{"bond": "C-H", "radicals_formed": "NCC[C](N)Oc1ccccc1 + [H]", "bond_dissociation_enthalpy_kj_per_mol": 394.3}
{"bond": "N-H", "radicals_formed": "[NH]CCC(N)Oc1ccccc1 + [H]", "bond_dissociation_enthalpy_kj_per_mol": 413.3}
{"bond": "C-H", "radicals_formed": "NC[CH]C(N)Oc1ccccc1 + [H]", "bond_dissociation_enthalpy_kj_per_mol": 421.2}
{"bond": "C-O", "radicals_formed": "NCCC(N)[O] + [c]1ccccc1", "bond_dissociation_enthalpy_kj_per_mol": 425.2}
{"bond": "N-H", "radicals_formed": "[NH]C(CCN)Oc1ccccc1 + [H]", "bond_dissociation_enthalpy_kj_per_mol": 429.0}
{"bond": "C-H", "radicals_formed": "NCCC(N)Oc1[c]cccc1 + [H]", "bond_dissociation_enthalpy_kj_per_mol": 466.6}
{"bond": "C-H", "radicals_formed": "NCCC(N)Oc1c[c]ccc1 + [H]", "bond_dissociation_enthalpy_kj_per_mol": 470.2}
{"bond": "C-H", "radicals_formed": "NCCC(N)Oc1cc[c]cc1 + [H]", "bond_dissociation_enthalpy_kj_per_mol": 475.8}